# Computed reaction energies (gas phase, 298.15 K, ±2 to 6 kJ/mol)

reaction: reaction enthalpy (kJ/mol)
- CC1(F)CCC(S)CCC1CSc1cnncn1 + chlorine (ClCl) = CC1(F)CCC(S)CCC1CSc1cnnc(Cl)n1 + hydrogen chloride (Cl): -115.6
- CC1(F)CCCC1 + chlorine (ClCl) = CC1(F)CCC(Cl)C1 + hydrogen chloride (Cl): -132.6
- CC1(F)CCCCN1 + chlorine (ClCl) = CC1(F)CC(Cl)CCN1 + hydrogen chloride (Cl): -132.5
- CC1(F)CCNC1 + chlorine (ClCl) = CC1(F)CCNC1Cl + hydrogen chloride (Cl): -139.4
- CC1(N(CC(=O)O)c2c(C(F)F)cnnc2S)CCOCC(F)C1 + nitric acid (O[N+](=O)[O-]) = CC1(N(CC(=O)O)c2c(S)nnc([N+](=O)[O-])c2C(F)F)CCOCC(F)C1 + water (O): -84.9
- CC1(N(CC(O)N(O)CN)c2cnc(F)nc2)CO1 = CC1(N(C=CN(O)CN)c2cnc(F)nc2)CO1 + water (O): 59.8
- CC1(N)CC(C(=O)c2ccnc(NCC(N)=O)c2)CS1 + chlorine (ClCl) = CC1(N)CC(C(=O)c2cc(NCC(N)=O)ncc2Cl)CS1 + hydrogen chloride (Cl): -101.7
- CC1(N)CC(NN)N1 + chlorine (ClCl) = CC1(N)CC(Cl)(NN)N1 + hydrogen chloride (Cl): -148.0
- CC1(N)SCCC1Cl + chlorine (ClCl) = CC1(N)SC(Cl)CC1Cl + hydrogen chloride (Cl): -122.3
- CC1(N=Cn2cnnc2)CC1S + chlorine (ClCl) = CC1(N=Cn2cnnc2)CC1(S)Cl + hydrogen chloride (Cl): -111.4